Calculated tautomeric equilibria (gas phase, 298.15 K, ±0.4 kcal/mol):

tautomer A	tautomer B	ΔH (A to B) (kcal/mol)	ΔG (A to B) (kcal/mol)
CCCNC=CC(=O)O	CCCN=CCC(=O)O	5.1	5.2
CCCN=CC=C(O)O	CCCN=CCC(=O)O	-8.1	-8.6
C=C(O)OC=NC	CN=COC(C)=O	-21.3	-22.7
COC(O)=CNC=N	COC(=O)CN=CN	-19.4	-20.2
COC(O)=CN=CN	COC(=O)CN=CN	-19.6	-19.0
COC(=O)CNC=N	COC(=O)CN=CN	2.2	3.1
C=C(O)CN=CCOC	COCC=NCC(C)=O	-10.0	-10.7
COCC=NC=C(C)O	COCC=NCC(C)=O	-0.8	-1.5
C=C(O)C=NCCOC	COCCN=CC(C)=O	-6.2	-7.2
COCN=CC(=N)O	COCN=CC(N)=O	-10.5	-11.2